**Bond lengths and angles, calculated (gas phase, atoms numbered as in the SMILES, hydrogens last)**

CC(=O)[C@H]1CC[C@](OCc2cccc3c2NCCC3)(/C(S)=N/O)S1:

bond,length (Å)
C1-C2,1.503
C2=O3,1.212
C2-C4,1.521
C4-C5,1.531
C5-C6,1.521
C6-C7,1.525
C7-O8,1.406
O8-C9,1.442
C9-C10,1.492
C10:C11,1.390
C11:C12,1.390
C12:C13,1.389
C13:C14,1.391
C14:C15,1.406
C15-N16,1.385
N16-C17,1.451
C17-C18,1.517
C18-C19,1.523
C7-C20,1.517
C20-S21,1.757
C20=N22,1.277
N22-O23,1.398
C7-S24,1.833
S24-C4,1.842
C15:C10,1.409
C19-C14,1.510

angle,value (degrees)
C1-C2-O3,122.2
C1-C2-C4,115.8
O3-C2-C4,122.0
C2-C4-C5,114.1
C2-C4-S24,107.2
C5-C4-S24,107.9
C4-C5-C6,108.5
C5-C6-C7,105.8
C6-C7-O8,106.0
C6-C7-C20,112.6
C6-C7-S24,103.5
O8-C7-C20,110.5
O8-C7-S24,113.6
C20-C7-S24,110.4

CC(=O)[C@H]1CC[C@](OCc2cccc3c2NCCC3)(/C(S)=N\O)S1:

bond,length (Å)
C1-C2,1.505
C2=O3,1.213
C2-C4,1.521
C4-C5,1.520
C5-C6,1.529
C6-C7,1.552
C7-O8,1.415
O8-C9,1.444
C9-C10,1.494
C10:C11,1.389
C11:C12,1.391
C12:C13,1.389
C13:C14,1.392
C14:C15,1.404
C15-N16,1.389
N16-C17,1.452
C17-C18,1.517
C18-C19,1.523
C7-C20,1.535
C20-S21,1.764
C20=N22,1.282
N22-O23,1.401
C7-S24,1.838
S24-C4,1.820
C15:C10,1.409
C19-C14,1.509

angle,value (degrees)
C1-C2-O3,122.0
C1-C2-C4,117.1
O3-C2-C4,120.8
C2-C4-C5,113.7
C2-C4-S24,109.8
C5-C4-S24,104.4
C4-C5-C6,108.1
C5-C6-C7,110.5
C6-C7-O8,105.7
C6-C7-C20,111.0
C6-C7-S24,107.0
O8-C7-C20,111.0
O8-C7-S24,112.2
C20-C7-S24,109.8

O=C(O)C/C=C/c1cccc(-c2ccco2)c1:

bond,length (Å)
O1=C2,1.202
C2-O3,1.349
C2-C4,1.507
C4-C5,1.493
C5=C6,1.336
C6-C7,1.469
C7:C8,1.398
C8:C9,1.388
C9:C10,1.389
C10:C11,1.397
C11-C12,1.456
C12:C13,1.363
C13:C14,1.429
C14:C15,1.355
C15:O16,1.359
C11:C17,1.396
C17:C7,1.395
O16:C12,1.364

angle,value (degrees)
O1-C2-O3,122.7
O1-C2-C4,126.0
O3-C2-C4,111.3
C2-C4-C5,112.5
C4-C5-C6,123.0
C5-C6-C7,125.8
C6-C7-C8,122.5
C6-C7-C17,118.7
C8-C7-C17,118.8
C7-C8-C9,120.2
C8-C9-C10,120.7
C9-C10-C11,120.0
C10-C11-C12,120.3
C10-C11-C17,119.0

CO[C@](O)(CN)CC(C)=O:

bond,length (Å)
C1-O2,1.418
O2-C3,1.424
C3-O4,1.394
C3-C5,1.522
C5-N6,1.456
C3-C7,1.526
C7-C8,1.514
C8-C9,1.498
C8=O10,1.218

angle,value (degrees)
C1-O2-C3,114.9
O2-C3-O4,111.7
O2-C3-C5,111.0
O2-C3-C7,103.7
O4-C3-C5,106.4
O4-C3-C7,112.0
C5-C3-C7,112.2
C3-C5-N6,110.3
C3-C7-C8,109.9
C7-C8-C9,117.6
C7-C8-O10,120.4
C9-C8-O10,122.0

CC(=O)N(C#Cc1cnccn1)C(F)(F)c1sncc1Br:

bond,length (Å)
C1-C2,1.497
C2=O3,1.205
C2-N4,1.413
N4-C5,1.348
C5#C6,1.206
C6-C7,1.428
C7:C8,1.401
C8:N9,1.328
N9:C10,1.335
C10:C11,1.389
C11:N12,1.332
N4-C13,1.449
C13-F14,1.351
C13-F15,1.346
C13-C16,1.495
C16:S17,1.701
S17:N18,1.639
N18:C19,1.317
C19:C20,1.416
C20-Br21,1.870
N12:C7,1.339
C20:C16,1.369

angle,value (degrees)
C1-C2-O3,125.3
C1-C2-N4,115.2
O3-C2-N4,119.6
C2-N4-C5,121.8
C2-N4-C13,118.7
C5-N4-C13,119.5
N4-C5-C6,177.3
C5-C6-C7,178.7
C6-C7-C8,120.3
C6-C7-N12,118.0
C8-C7-N12,121.7
C7-C8-N9,122.1
C8-N9-C10,116.1
N9-C10-C11,121.9